Calculated bond lengths and angles of Cc1c(N)nnc(O)c1C(=O)C(C)C (gas phase, atoms numbered as in the SMILES, hydrogens last):

| bond | length (Å) |
| --- | --- |
| C1-C2 | 1.496 |
| C2:C3 | 1.420 |
| C3-N4 | 1.387 |
| C3:N5 | 1.321 |
| N5:N6 | 1.340 |
| N6:C7 | 1.308 |
| C7-O8 | 1.354 |
| C7:C9 | 1.409 |
| C9-C10 | 1.505 |
| C10=O11 | 1.212 |
| C10-C12 | 1.513 |
| C12-C13 | 1.519 |
| C12-C14 | 1.534 |
| C9:C2 | 1.374 |

| angle | value (degrees) |
| --- | --- |
| C1-C2-C3 | 119.6 |
| C1-C2-C9 | 124.2 |
| C3-C2-C9 | 116.2 |
| C2-C3-N4 | 120.0 |
| C2-C3-N5 | 123.8 |
| N4-C3-N5 | 116.1 |
| C3-N5-N6 | 119.4 |
| N5-N6-C7 | 119.5 |
| N6-C7-O8 | 117.1 |
| N6-C7-C9 | 124.4 |
| O8-C7-C9 | 118.4 |
| C7-C9-C10 | 121.0 |
| C7-C9-C2 | 116.6 |
| C10-C9-C2 | 122.4 |